Bonds broken and formed, computed (isolated molecules, 298.15 K, bond dissociation enthalpies in kJ/mol, from a machine-learned potential, ±2 kJ/mol):

CC(=O)C(CCC(C)(C)C)CC1CC1 + hydrogen, [H][H] → CC(=O)CCC1CC1 + CCC(C)(C)C: ΔH -34.1 kJ/mol
  broken: C-C in CC(=O)C(CCC(C)(C)C)CC1CC1 338.2, H-H in hydrogen, [H][H] 435.4
  formed: C-H in CC(=O)CCC1CC1 386.2, C-H in CCC(C)(C)C 421.5

C#CC1CCN(C(=O)OC)C1 + chlorine, ClCl → C#CC1CCN(C(=O)OCCl)C1 + hydrogen chloride, Cl: ΔH -122.4 kJ/mol
  broken: C-H in C#CC1CCN(C(=O)OC)C1 414.4, Cl-Cl in chlorine, ClCl 242.0
  formed: C-Cl in C#CC1CCN(C(=O)OCCl)C1 347.7, H-Cl in hydrogen chloride, Cl 431.1